Tautomeric equilibria (calculated, gas phase, 298.15 K, ±1.4 to 3 kJ/mol):

| tautomer A | tautomer B | ΔH (A to B) (kJ/mol) | ΔG (A to B) (kJ/mol) |
| --- | --- | --- | --- |
| O=CN1CC(c2ccccc2)C=C1O | O=CN1CC(c2ccccc2)CC1=O | -95.7 | -94.5 |
| COC(CS)=NO | COC(CS)N=O | 90.4 | 87.3 |
| CCc1cccc(C(O)=NCS(C)(=O)=O)c1 | CCc1cccc(C(=O)NCS(C)(=O)=O)c1 | -44.2 | -46.6 |
| OC=C(S)C=CC(F)F | O=CC(S)C=CC(F)F | 9.1 | 5.9 |
| OCC(=S)C=CC(F)F | O=CC(S)C=CC(F)F | -21.0 | -23.8 |
| CSc1ccc(C(=N)O)nc1 | CSc1ccc(C(N)=O)nc1 | -49.3 | -51.8 |
| C=C(O)ON=C(N)O | CC(=O)ONC(N)=O | -135.0 | -137.6 |
| C=C(O)ONC(N)=O | CC(=O)ONC(N)=O | -102.7 | -106.2 |
| CC(=O)ONC(=N)O | CC(=O)ONC(N)=O | -61.2 | -62.1 |
| CC(=O)ON=C(N)O | CC(=O)ONC(N)=O | -39.2 | -42.0 |
| N#CC1C=C(O)OC1=O | N#CC1CC(=O)OC1=O | -83.2 | -82.7 |
| N#CC1=C(O)OC(=O)C1 | N#CC1CC(=O)OC1=O | -48.5 | -49.3 |
| C=C(O)Oc1cccnc1C(=O)OC | COC(=O)c1ncccc1OC(C)=O | -96.2 | -98.9 |